## Conformers of C#C[C@H]1C[C@@H](OC(C)=O)CCC1=O, calculated (gas phase, atoms numbered as in the SMILES, hydrogens last, ±0.1 kcal/mol)

conformer	shape	ΔE (kcal/mol)
1	C4-C5-O6-C7 -158°; C5-O6-C7-C8 -180°	0.00
2	C4-C5-O6-C7 -82°; C5-O6-C7-C8 179°	0.05
3	C4-C5-O6-C7 -158°; C5-O6-C7-C8 180°	3.08
4	C4-C5-O6-C7 -76°; C5-O6-C7-C8 180°	3.14
5	C4-C5-O6-C7 -73°; C5-O6-C7-C8 -180°	3.38